## Isomers of C3H5FN2O2, computed (gas phase, 298.15 K, ±1.5 kJ/mol)

isomer                        relative enthalpy (kJ/mol)
O=[N+]([O-])[C@@H]1N[C@H]1CF  0
O=[N+]([O-])[C@@H]1C[N@@]1CF  14
O=[N+]([O-])N1C[C@@H]1CF      70